A distorted molecule: computed positions (Å) and forces (kcal/mol/Å, ±0.2); atoms in the order of the SMILES, hydrogens last

## CN(/C=C/Oc1ccccc1)C[C@@H]1CO1

Energy above the relaxed shape: 164.4 kcal/mol

atom,x (Å),y (Å),z (Å),Fx (kcal/mol/Å),Fy (kcal/mol/Å),Fz (kcal/mol/Å)
C1,1.462,2.162,1.020,-187.6,121.7,189.5
N2,0.627,2.357,-0.024,-41.9,24.2,-91.3
C3,0.530,1.262,-0.808,-10.0,-95.1,-95.8
C4,1.218,0.053,-0.784,-35.4,83.2,69.4
O5,1.056,-0.950,-1.597,-8.8,-33.4,-112.7
C6,0.646,-2.232,-1.292,-17.4,209.9,215.9
C7,0.259,-2.398,0.027,-64.4,-117.0,52.6
C8,-0.180,-3.871,0.413,29.2,203.3,32.3
C9,0.054,-4.761,-0.473,-15.0,-195.4,-14.4
C10,0.647,-4.571,-1.659,2.7,31.1,-96.4
C11,0.846,-3.211,-2.009,37.8,-210.1,-152.3
C12,-0.609,3.266,0.074,-51.0,-235.6,-115.7
C13,-1.681,2.474,0.914,98.2,190.3,45.6
C14,-2.413,3.426,1.705,-86.6,-39.7,10.6
O15,-1.360,2.820,2.453,-34.7,-6.7,-48.6
H16,1.486,3.241,1.679,2.9,-57.9,-39.8
H17,2.360,1.972,0.879,184.6,-53.5,-42.9
H18,0.922,1.556,1.821,28.1,-2.4,-15.8
H19,-0.038,1.153,-1.797,0.0,34.7,33.1
H20,1.721,-0.154,0.088,38.7,-16.1,43.1
H21,0.028,-1.675,0.797,8.5,9.5,-10.6
H22,-0.553,-4.117,1.361,-11.3,3.1,24.8
H23,-0.246,-5.848,-0.163,14.2,42.3,-17.8
H24,0.721,-5.315,-2.546,0.8,25.1,49.6
H25,1.140,-3.078,-2.998,18.0,10.9,-36.3
H26,-0.146,4.048,0.396,27.6,128.1,52.3
H27,-1.077,3.206,-1.111,34.0,21.2,75.6
H28,-1.966,1.544,0.797,-26.6,-101.6,-22.0
H29,-2.456,4.465,1.527,23.1,27.0,-6.0
H30,-3.537,3.143,1.792,42.7,-0.9,24.1